## Calculated conformers (gas phase, atoms numbered as in the SMILES, hydrogens last, ±0.1 kcal/mol)

### O=C(O)[C@@H]1CC[C@@H](C2CCC2)CC1

conformer	shape	relative energy (kcal/mol)
1	O1-C2-O3-H14 1°; O1-C2-C4-C5 16°; C6-C7-C8-C9 -171°; C2 on C4 equatorial; C8 on C7 equatorial	0.00
2	O1-C2-O3-H14 1°; O1-C2-C4-C5 16°; C6-C7-C8-C9 -169°; C2 on C4 equatorial; C8 on C7 equatorial	1.31
3	O1-C2-O3-H14 1°; O1-C2-C4-C5 14°; C6-C7-C8-C9 -53°; C2 on C4 equatorial; C8 on C7 equatorial	1.63
4	O1-C2-O3-H14 1°; O1-C2-C4-C5 134°; C6-C7-C8-C9 -168°; C2 on C4 axial; C8 on C7 axial	1.98

### O=C(O)[C@@H]1CC[C@@H]([C@H]2CO2)CC1

conformer	shape	relative energy (kcal/mol)
1	O1-C2-O3-H13 -1°; O1-C2-C4-C5 106°; C6-C7-C8-C9 -143°; C2 on C4 equatorial; C8 on C7 equatorial	0.00
2	O1-C2-O3-H13 0°; O1-C2-C4-C5 -120°; C6-C7-C8-C9 -143°; C2 on C4 equatorial; C8 on C7 equatorial	0.68
3	O1-C2-O3-H13 1°; O1-C2-C4-C5 16°; C6-C7-C8-C9 -18°; C2 on C4 equatorial; C8 on C7 equatorial	0.71
4	O1-C2-O3-H13 1°; O1-C2-C4-C5 15°; C6-C7-C8-C9 99°; C2 on C4 equatorial; C8 on C7 equatorial	0.90
5	O1-C2-O3-H13 0°; O1-C2-C4-C5 -120°; C6-C7-C8-C9 -18°; C2 on C4 equatorial; C8 on C7 equatorial	1.42